# Reaction energies, calculated (gas phase, 298.15 K, machine-learned potential, ±0.03 eV)

{"reaction": "CC(C)C1CCC(=O)C(N)C1 + NO ⇌ CC(C)C1CCC(=NO)C(N)C1 + O", "type": "oxime formation", "reaction_enthalpy_ev": -0.443, "gibbs_energy_of_reaction_ev": -0.358}
{"reaction": "CC(C)C1CCC(=O)C(N)C1 + CN ⇌ CN=C1CCC(C(C)C)CC1N + O", "type": "imine formation with methylamine", "reaction_enthalpy_ev": -0.011, "gibbs_energy_of_reaction_ev": 0.040}
{"reaction": "CC(=O)c1ncc(C(N)=O)cn1 + NO ⇌ CC(=NO)c1ncc(C(N)=O)cn1 + O", "type": "oxime formation", "reaction_enthalpy_ev": -0.559, "gibbs_energy_of_reaction_ev": -0.494}
{"reaction": "CC(=O)c1ncc(C(N)=O)cn1 + O ⇌ CC(O)(O)c1ncc(C(N)=O)cn1", "type": "hydration of the carbonyl group", "reaction_enthalpy_ev": -0.372, "gibbs_energy_of_reaction_ev": 0.145}